# Conformers of CCO[C@H]1CN[C@H](Cl)[C@@H](C[C@H]2CCCSC2)C1, computed (isolated molecules, atoms numbered as in the SMILES, hydrogens last, ±0.1 kcal/mol)

conformer: shape | ΔE (kcal/mol)
1: C1-C2-O3-C4 -174°; C2-O3-C4-C5 166°; C7-C9-C10-C11 -128°; C9-C10-C11-C12 174°; O3 on C4 equatorial; Cl8 on C7 equatorial; C10 on C9 equatorial; C10 on C11 equatorial | 0.00
2: C1-C2-O3-C4 -109°; C2-O3-C4-C5 70°; C7-C9-C10-C11 177°; C9-C10-C11-C12 59°; O3 on C4 equatorial; Cl8 on C7 equatorial; C10 on C9 equatorial; C10 on C11 equatorial | 0.41
3: C1-C2-O3-C4 -176°; C2-O3-C4-C5 165°; C7-C9-C10-C11 58°; C9-C10-C11-C12 133°; O3 on C4 equatorial; Cl8 on C7 equatorial; C10 on C9 equatorial; C10 on C11 equatorial | 0.78
4: C1-C2-O3-C4 -84°; C2-O3-C4-C5 153°; C7-C9-C10-C11 -130°; C9-C10-C11-C12 174°; O3 on C4 equatorial; Cl8 on C7 equatorial; C10 on C9 equatorial; C10 on C11 equatorial | 1.13
5: C1-C2-O3-C4 -72°; C2-O3-C4-C5 108°; C7-C9-C10-C11 180°; C9-C10-C11-C12 54° | 1.29